**Geometry, calculated (isolated molecules, Å, at the energy minimum)**

Cc1cccc(Cl)c1C(=O)Oc1ccccc1, C14H11ClO2:

28
C14H11ClO2
C 1.7181 2.4375 -2.5323
C 0.4733 -2.8666 0.3525
H -0.1229 4.6440 -0.7378
C -0.5359 -1.9181 0.3239
O 1.0306 0.0030 1.3327
C -2.0287 -3.3925 1.4655
H -1.2226 -5.3145 1.9726
C 0.2181 -4.0932 0.9528
H 0.9952 -4.8432 0.9844
O -0.3278 -0.7020 -0.3320
H 1.4350 -2.6401 -0.0845
H -1.4963 1.9072 1.0167
C -1.7840 -2.1592 0.8696
H -1.1815 3.6408 1.1063
C -1.0299 -4.3579 1.5093
H -2.9996 -3.5957 1.8939
C 0.3364 3.7059 -1.0176
H 2.3390 2.3640 -3.4122
C 0.5269 0.1673 0.2578
C 1.5050 1.3147 -1.7443
H -2.5443 -1.3933 0.8218
Cl 2.2633 -0.1769 -2.1908
C 0.1288 2.5860 -0.2182
H 1.2766 4.5160 -2.7678
C -0.7112 2.6640 1.0252
C 1.1234 3.6346 -2.1618
H -0.1047 2.4926 1.9134
C 0.7197 1.3753 -0.5988

Rotational constants (GHz): 0.890, 0.263, 0.218

Cc1cccc(Cl)c1S(=O)(=O)Nc1cnncn1, C10H9ClN4O2S:

27
C10H9ClN4O2S
C -0.2255 -1.5256 1.0687
O 3.0505 -0.8666 -0.5963
Cl 0.8741 -1.0498 -2.8026
H -1.9652 -2.5639 1.7327
N 1.7408 1.1787 -0.8382
C -1.8722 -2.5561 -0.4011
H 1.9930 1.0629 -1.8114
H -1.4795 -2.4136 -2.5170
C 0.1852 -1.2836 2.4983
H 0.1282 -0.2310 2.7642
N -0.9260 3.1591 0.7024
N -1.3215 3.8430 -0.3769
H 0.3750 1.7883 1.4933
C 0.0682 2.2962 0.5929
C -1.1504 -2.1703 -1.5184
S 2.0039 -0.1770 0.0697
C 0.6983 2.0741 -0.6454
O 2.1401 0.2534 1.4172
H -1.0078 4.1880 -2.3649
C 0.0280 -1.4605 -1.3495
H -2.7925 -3.1091 -0.5208
C 0.4958 -1.1113 -0.0709
H 1.2059 -1.6022 2.6869
N 0.3210 2.7471 -1.7166
H -0.4835 -1.8404 3.1499
C -0.6774 3.6136 -1.5113
C -1.4064 -2.2436 0.8650

Rotational constants (GHz): 0.470, 0.308, 0.299

Cc1cccc(N(C)C(=O)c2ccccc2)c1, C15H15NO:

32
C15H15NO
C -2.1740 0.0171 2.2239
C -0.3733 1.6507 -1.8342
C 2.6270 3.2484 -0.1443
H 2.5984 0.5702 0.3657
C -2.4139 -2.1899 0.5507
N 1.0422 -1.4355 -0.3313
H 3.0391 -1.4197 -0.9101
H 3.2051 3.6299 -0.9861
C -3.5412 -1.6599 1.1651
H -1.2114 1.9521 -2.4465
C 1.6309 2.2220 -0.6059
C 1.7740 0.8819 -0.2638
C 0.5379 2.5984 -1.3904
C 0.0109 -2.2438 0.0843
H 3.3231 2.8254 0.5771
C -1.0483 -0.4993 1.5938
H 2.4553 -2.9674 -0.2511
H -2.4814 -3.0646 -0.0805
H 0.4050 3.6396 -1.6541
H 2.0094 -2.4839 -1.8891
H -4.5084 -2.1123 0.9986
C -1.1664 -1.6007 0.7471
H -4.2985 -0.1436 2.4838
C 2.2087 -2.1186 -0.8802
O 0.0726 -3.4571 -0.0358
H -0.9147 -0.4340 -1.8538
C 0.8559 -0.0735 -0.7007
H -2.0757 0.8658 2.8858
C -0.2115 0.3090 -1.5044
C -3.4227 -0.5541 2.0012
H -0.0806 -0.0494 1.7645
H 2.1267 4.0968 0.3207

Rotational constants (GHz): 0.711, 0.365, 0.284

Cc1cccc(N(C)C)c1N(C)CC(=O)c1ccc([N+](=O)[O-])cc1, C18H21N3O3:

45
C18H21N3O3
C 1.7877 -1.2788 0.3183
H 0.2804 -1.0125 -2.5343
C -3.8890 2.0502 -0.7321
H -0.6621 -2.0614 1.4038
H 4.8188 -2.4324 -0.7231
N -0.0929 -0.0508 1.2707
C 1.2993 -0.3708 1.2862
C -3.2199 0.8369 -0.7231
H -0.3155 1.2733 2.9344
H 1.2034 -3.7422 -0.2700
H -1.4597 3.9934 -2.0968
C 3.4987 -0.2282 2.2731
H 5.0146 -1.4294 1.3536
N 0.9213 -1.7285 -0.6861
H -0.2594 1.8287 -2.0633
O -1.9078 -1.5858 -0.8462
C -0.4344 1.2395 1.8438
C 0.8061 -3.1181 -1.0674
H -1.9431 -0.8999 1.7456
O -5.0630 4.4873 -0.8020
C 3.9712 -1.1421 1.3441
C 3.7349 -2.5245 -0.7270
H -3.7002 -0.0586 -0.3562
C -1.9067 0.7414 -1.1902
C -1.9299 3.1017 -1.7139
C -1.2461 -0.6049 -1.1209
N -3.9256 4.4551 -1.2469
H -4.9003 2.1477 -0.3705
H 0.1847 2.0170 1.3999
H 3.4900 -3.5785 -0.5969
H -0.2441 -3.3725 -1.2007
H 0.7389 0.2103 -1.3529
C 0.2294 -0.7428 -1.4701
C -0.8839 -1.1136 1.8867
H 1.7958 0.8646 2.9690
C 3.1419 -1.6565 0.3482
H 3.3676 -2.2245 -1.7078
C -1.2702 1.8794 -1.6874
C 2.1664 0.1626 2.2367
H -1.4785 1.4529 1.6158
H 4.1622 0.1825 3.0209
C -3.2256 3.1631 -1.2290
O -3.3268 5.4168 -1.7053
H -0.6736 -1.1916 2.9607
H 1.3449 -3.3557 -1.9915

Rotational constants (GHz): 0.518, 0.125, 0.116

Cc1cccc(N(C)CN(c2nnns2)C(C)(C)C)c1, C14H21N5S:

41
C14H21N5S
N 0.9074 0.6219 0.9621
N 0.5430 4.0140 1.8190
C 3.3373 0.8924 0.5640
C -1.5458 -1.5096 2.6679
H 2.4908 -1.6306 0.2015
C -1.6629 0.0086 -0.6369
H 0.9292 -1.4056 1.4060
H -2.3942 -1.8401 -3.3698
C 0.4096 -0.5036 1.7259
C -1.9495 -2.6288 -1.4254
N -1.0397 -0.6485 1.6093
H 0.6167 -0.3506 2.7897
H 0.7392 1.0290 -1.7240
H -1.9725 0.5463 -3.9475
H -1.5683 1.0351 -0.3075
C 1.9994 0.4909 -0.0543
C 1.6708 1.3627 -1.2670
H -1.6615 1.7292 -2.6727
C 0.5351 1.8358 1.4366
H -2.0661 -3.6583 -1.7342
N -0.4601 3.7297 2.5513
H 1.5889 2.4110 -1.0003
H 3.5565 0.2667 1.4303
C -1.4501 -1.0121 0.2869
H -1.3763 -1.0206 3.6268
H 2.4704 1.2547 -1.9994
H 4.1340 0.7523 -0.1669
H 3.3249 1.9343 0.8726
H 1.1178 -1.3221 -0.8871
H -2.6150 -1.6494 2.5328
H -3.2933 1.1304 -2.9420
C -2.2405 0.8455 -2.9357
S -0.8237 2.0820 2.4740
C -1.6027 -2.3401 -0.1095
N 1.1400 2.9826 1.1795
C 2.0860 -0.9520 -0.5482
H 2.7690 -0.9657 -1.3960
C -2.1345 -1.6047 -2.3460
H -1.4458 -3.1453 0.5944
H -1.0653 -2.4960 2.6996
C -1.9984 -0.2713 -1.9594

Rotational constants (GHz): 0.443, 0.254, 0.237

Cc1cccc(N(/C=N/O)OC(F)F)c1, C9H10F2N2O2:

25
C9H10F2N2O2
O 2.4366 -0.1036 -0.9912
N 1.1957 0.5645 -0.7716
C -2.8224 0.3606 2.0606
F 3.7451 1.6957 -0.7427
C 0.2873 -0.2529 -0.0248
C -1.6721 -0.3283 1.3831
N -0.4422 1.0624 -2.3448
H -2.6478 1.4317 2.1386
H -1.5412 1.6574 -3.7229
H 1.2658 -2.1173 -0.4299
F 4.4460 -0.2833 -0.2126
C -1.5074 -1.7119 1.4887
C -0.7559 0.3957 0.6312
C 0.7808 1.0985 -1.9985
H -0.3388 -3.4203 0.9380
C -0.4578 -2.3502 0.8455
H 3.0262 0.6886 0.8117
C 3.3798 0.5169 -0.2017
H -2.2044 -2.2870 2.0839
H 1.5602 1.5800 -2.5759
H -2.9821 -0.0354 3.0622
O -0.6081 1.7827 -3.5395
H -3.7438 0.2127 1.4963
H -0.8477 1.4696 0.5425
C 0.4481 -1.6267 0.0738

Rotational constants (GHz): 0.733, 0.399, 0.302